**Conformers (computed, isolated molecules, atoms numbered as in the SMILES, hydrogens last, ±0.1 kcal/mol)**

**C[P@@](CC(F)F)OB(O)[C@@H]1C[C@@H](/C=N/O)c2ccccc2OCN1**

conformer: shape | ΔE (kcal/mol)
1: C1-P2-C3-C4 47°; P2-C3-C4-F5 -79°; C1-P2-O7-B8 173°; P2-O7-B8-O9 19°; O7-B8-O9-H31 180°; hydrogen bond N24-H···O7 2.22 Å | 0.00
2: C1-P2-C3-C4 -96°; P2-C3-C4-F5 56°; C1-P2-O7-B8 158°; P2-O7-B8-O9 -157°; O7-B8-O9-H31 -177°; hydrogen bond O9-H···N24 2.15 Å | 2.50
3: C1-P2-C3-C4 -81°; P2-C3-C4-F5 61°; C1-P2-O7-B8 -177°; P2-O7-B8-O9 12°; O7-B8-O9-H31 178°; hydrogen bond N24-H···O7 2.29 Å | 4.16
4: C1-P2-C3-C4 179°; P2-C3-C4-F5 -69°; C1-P2-O7-B8 158°; P2-O7-B8-O9 -170°; O7-B8-O9-H31 0° | 5.28

**C[P@@](CC(F)F)c1cc([Si](C)(C)C)ccc1OC(F)(F)F**

1: C1-P2-C3-C4 -87°; P2-C3-C4-F5 -179°; C1-P2-C7-C8 8°; C8-C9-Si10-C11 -176°; C15-C16-O17-C18 72° | 0.00
2: C1-P2-C3-C4 67°; P2-C3-C4-F5 177°; C1-P2-C7-C8 8°; C8-C9-Si10-C11 65°; C15-C16-O17-C18 71° | 0.03
3: C1-P2-C3-C4 71°; P2-C3-C4-F5 -65°; C1-P2-C7-C8 14°; C8-C9-Si10-C11 -2°; C15-C16-O17-C18 12° | 0.34
4: C1-P2-C3-C4 -178°; P2-C3-C4-F5 -69°; C1-P2-C7-C8 127°; C8-C9-Si10-C11 176°; C15-C16-O17-C18 11° | 1.44
5: C1-P2-C3-C4 -84°; P2-C3-C4-F5 60°; C1-P2-C7-C8 9°; C8-C9-Si10-C11 76°; C15-C16-O17-C18 71° | 1.47